Reaction energies, computed (gas phase, 298.15 K, ±0.8 kcal/mol)

reaction: type, ΔH (kcal/mol), ΔG (kcal/mol)
Nc1cccc(C(=O)C[N+](=O)[O-])c1 + hydroxylamine (NO) → Nc1cccc(C(C[N+](=O)[O-])=NO)c1 + water (O): oxime formation, -11.0, -9.2
Nc1cccc(C(=O)C[N+](=O)[O-])c1 + methanol (CO) → COC(O)(C[N+](=O)[O-])c1cccc(N)c1: addition of methanol to the carbonyl group, -12.7, 0.9
Nc1cccc(C(=O)C[N+](=O)[O-])c1 + methylamine (CN) → CN=C(C[N+](=O)[O-])c1cccc(N)c1 + water (O): imine formation with methylamine, -1.9, -0.7
Nc1cccc(C(=O)C[N+](=O)[O-])c1 + water (O) → Nc1cccc(C(O)(O)C[N+](=O)[O-])c1: hydration of the carbonyl group, -7.9, 4.2